Calculated enthalpies of isomers (gas phase, 298.15 K):

C9H10ClFO2 (±0.6 kcal/mol)

isomer: relative enthalpy (kcal/mol)
- FCOCOCc1ccc(Cl)cc1: 0.0
- Fc1ccc(COCOCCl)cc1: 3.3

C7H8O (±0.4 kcal/mol)

- OC1C=CC=CC=C1: 0.0
- C#C/C=C(\C)C(C)=O: 14.1
- c1coc(C2CC2)c1: 1.9
- C#CCC(=O)CC=C: 24.7

C4H7BrO2S (±0.18 kcal/mol)

- C/C(Br)=C\S(C)(=O)=O: 0.0
- C/C(Br)=C/S(C)(=O)=O: 1.2

C8H10F2O3 (±0.2 kcal/mol)

- C=C[C@@H](O/C=C\CC(=O)O)C(F)F: 0.0
- C=C[C@@H](O/C=C/CC(=O)O)C(F)F: 0.3

C9H13BrN8O3S (±0.3 kcal/mol)

- CCO[C@@H](c1nnns1)[C@H](Br)Cn1c(CN)nnc1[N+](=O)[O-]: 0.0
- CCO[C@@H](c1nnns1)[C@@H](Br)Cn1c(CN)nnc1[N+](=O)[O-]: 3.6

C12H14O2 (±0.6 kcal/mol)

- COc1ccc([C@@H]2O[C@H]2C2CC2)cc1: 72.6
- O=C(O)[C@@H]1CCC[C@H]1c1ccccc1: 0.5
- Cc1ccc([C@@H]2COC(=O)[C@H]2C)cc1: 5.1
- C=C(C)[C@@H]1O[C@H]1c1ccc(OC)cc1: 63.0
- CC(=O)O[C@@H]1C[C@H]1c1ccc(C)cc1: 27.4
- O=C(O)[C@@H]1CC[C@H](c2ccccc2)C1: 0.0
- C=C[C@@H](Cc1ccccc1)OC(C)=O: 21.7
- Cc1ccc([C@@H]2C(=O)OC[C@H]2C)cc1: 5.9
- C[C@@H]1COC(=O)[C@H]1Cc1ccccc1: 6.4
- C=C[C@@H](OC(C)=O)c1ccc(C)cc1: 20.9
- C=CCOC(=O)CCc1ccccc1: 25.4
- C=CCOC(=O)Cc1ccc(C)cc1: 23.8

C3H3BrFN (±0.3 kcal/mol)

- N#C[C@@H](Br)CF: 4.8
- N#C[C@@H](F)CBr: 4.7
- F/N=C/C=C\Br: 52.2
- N#CC[C@@H](F)Br: 0.0

C7H16N2O (±0.5 kcal/mol)

- CN(C)[C@@H]1CO[C@@H](CN)C1: 10.7
- CCO[C@@]1(NC)CCNC1: 7.9
- CN[C@@H]1CCN[C@H](CO)C1: 0.0
- C[C@@H]1CCN(CCO)CN1: 0.5
- CN(C)[C@@H]1C[C@@H](CN)CO1: 8.5
- N[C@@H]1CCOC[C@@H](N)CC1: 4.1